Calculated conformers of NNc1nccnc1Br (gas phase, atoms numbered as in the SMILES, hydrogens last, ±0.4 kJ/mol)

conformer: shape, relative energy (kJ/mol)
1: H10-N1-N2-C3 81°; N1-N2-C3-N4 -12°, 0.00
2: H10-N1-N2-C3 -87°; N1-N2-C3-N4 -132°, 21.63
3: H10-N1-N2-C3 -96°; N1-N2-C3-N4 128°, 28.74